**Conformers (computed, isolated molecules, atoms numbered as in the SMILES, hydrogens last, from a machine-learned potential, ±0.1 kcal/mol)**

C#C/N=C\C=C/Oc1ccccc1:

conformer,shape,relative energy (kcal/mol)
1,N3-C4-C5-C6 178°; C5-C6-O7-C8 161°; C6-O7-C8-C9 -36°,0.00
2,N3-C4-C5-C6 44°; C5-C6-O7-C8 -154°; C6-O7-C8-C9 -152°,4.28

COC[C@@H]1C(=O)N[C@@H]1Cc1ccccc1:

conformer,shape,relative energy (kcal/mol)
1,C1-O2-C3-C4 180°; O2-C3-C4-C5 171°; N7-C8-C9-C10 66°; C8-C9-C10-C11 -94°,0.00
2,C1-O2-C3-C4 -174°; O2-C3-C4-C5 50°; N7-C8-C9-C10 -169°; C8-C9-C10-C11 -57°,1.08
3,C1-O2-C3-C4 80°; O2-C3-C4-C5 171°; N7-C8-C9-C10 68°; C8-C9-C10-C11 -91°,1.41
4,C1-O2-C3-C4 -102°; O2-C3-C4-C5 48°; N7-C8-C9-C10 -176°; C8-C9-C10-C11 111°,1.50

CC(C)(C)[C@@H]1C(=O)OC[C@H]1CO:

conformer,shape,relative energy (kcal/mol)
1,C1-C2-C5-C6 -178°; C9-C10-C11-O12 -64°; C10-C11-O12-H28 175°,0.00
2,C1-C2-C5-C6 -177°; C9-C10-C11-O12 179°; C10-C11-O12-H28 -175°,0.39
3,C1-C2-C5-C6 171°; C9-C10-C11-O12 -59°; C10-C11-O12-H28 180°,0.49
4,C1-C2-C5-C6 -178°; C9-C10-C11-O12 175°; C10-C11-O12-H28 66°,0.85
5,C1-C2-C5-C6 -71°; C9-C10-C11-O12 -54°; C10-C11-O12-H28 -74°,1.03

CN(c1ccccc1)c1nc(S)nc(/C=N/O)c1OC(F)(F)F:

conformer,shape,relative energy (kcal/mol)
1,C1-N2-C3-C4 106°; C1-N2-C9-N10 -5°; N10-C11-S12-H32 180°; N13-C14-C15-N16 7°; C15-N16-O17-H34 -180°,0.00
2,C1-N2-C3-C4 69°; C1-N2-C9-N10 6°; N10-C11-S12-H32 180°; N13-C14-C15-N16 171°; C15-N16-O17-H34 -179°,0.01
3,C1-N2-C3-C4 69°; C1-N2-C9-N10 6°; N10-C11-S12-H32 0°; N13-C14-C15-N16 170°; C15-N16-O17-H34 -179°,0.29

CN(c1ccccc1)c1nc(S)nc(/C=N\O)c1OC(F)(F)F:

conformer,shape,relative energy (kcal/mol)
1,C1-N2-C3-C4 106°; C1-N2-C9-N10 -5°; N10-C11-S12-H32 180°; N13-C14-C15-N16 1°; C15-N16-O17-H34 -1°; hydrogen bond O17-H···N13 1.74 Å,0.00
2,C1-N2-C3-C4 68°; C1-N2-C9-N10 5°; N10-C11-S12-H32 179°; N13-C14-C15-N16 124°; C15-N16-O17-H34 180°,2.17
3,C1-N2-C3-C4 110°; C1-N2-C9-N10 -5°; N10-C11-S12-H32 1°; N13-C14-C15-N16 -125°; C15-N16-O17-H34 -180°,2.53
4,C1-N2-C3-C4 -73°; C1-N2-C9-N10 -5°; N10-C11-S12-H32 179°; N13-C14-C15-N16 51°; C15-N16-O17-H34 178°,4.19

N[C@@H](n1cc(CCc2ccnnc2)nn1)S(N)(=O)=O:

conformer,shape,relative energy (kcal/mol)
1,H20-N1-C2-N3 61°; N1-C2-N3-C4 55°; C4-C5-C6-C7 104°; C5-C6-C7-C8 -59°; C6-C7-C8-C9 -95°; hydrogen bond N17-H···N12 1.94 Å,0.00
2,H20-N1-C2-N3 156°; N1-C2-N3-C4 175°; C4-C5-C6-C7 -102°; C5-C6-C7-C8 56°; C6-C7-C8-C9 94°; hydrogen bond N17-H···N12 1.96 Å,0.62
3,H20-N1-C2-N3 60°; N1-C2-N3-C4 47°; C4-C5-C6-C7 64°; C5-C6-C7-C8 48°; C6-C7-C8-C9 82°; hydrogen bond N17-H···N12 1.94 Å,1.87
4,H20-N1-C2-N3 66°; N1-C2-N3-C4 61°; C4-C5-C6-C7 101°; C5-C6-C7-C8 -63°; C6-C7-C8-C9 84°,4.57
5,H20-N1-C2-N3 -174°; N1-C2-N3-C4 -135°; C4-C5-C6-C7 113°; C5-C6-C7-C8 -59°; C6-C7-C8-C9 92°,4.65